Vibrations of C#C[C@H](CO)CC(C)=O, C7H10O2, calculated (isolated molecules, harmonic)

Harmonic vibrations (cm^-1): 51, 102, 146, 151, 157, 201, 216, 295, 386, 463, 494, 501, 534, 606, 649, 656, 665, 771, 851, 896, 966, 996, 1061, 1078, 1102, 1113, 1186, 1220, 1266, 1310, 1321, 1378, 1402, 1414, 1442, 1471, 1482, 1492, 1514, 1754, 2168, 3040, 3041, 3057, 3072, 3112, 3112, 3130, 3166, 3460, 3742
Zero-point energy: 411.9 kJ/mol
Entropy at 298.15 K (vibrations below 60 cm^-1 counted as 60): 407.8 J/(mol K)
Rotational constants (GHz): 1.732, 1.637, 0.989